Calculated electron affinities of radicals (gas phase, 298.15 K, ±2 kJ/mol)

radical                                anion                                   electron affinity (kJ/mol)
NCc1cnc([N]CC2CCCC3SCCCCC23)n1C(N)=O   NCc1cnc([N-]CC2CCCC3SCCCCC23)n1C(N)=O   231.0
[NH]C(=O)n1c(CN)cnc1NCC1CCCC2SCCCCC12  [NH-]C(=O)n1c(CN)cnc1NCC1CCCC2SCCCCC12  301.0
[C]#CC(C)(C)CC=O                       [C-]#CC(C)(C)CC=O                       317.1
C#CC(C)(C)[CH]C=O                      C#CC(C)(C)[CH-]C=O                      201.5
COC(=O)N1CCC([NH])CC1                  COC(=O)N1CCC([NH-])CC1                  107.6
CC#CC([O])C=Cc1ccc(F)cc1               CC#CC([O-])C=Cc1ccc(F)cc1               245.5
CC([CH]C#N)CC(F)(F)F                   CC([CH-]C#N)CC(F)(F)F                   172.6
COCCCC[O]                              COCCCC[O-]                              183.0
C=CO[C](C#N)C=CCC#N                    C=CO[C-](C#N)C=CCC#N                    210.5
C=COC(C#N)C=C[CH]C#N                   C=COC(C#N)C=C[CH-]C#N                   250.8
CN(CC1CO1)C(=O)[CH]OC(F)(F)F           CN(CC1CO1)C(=O)[CH-]OC(F)(F)F           205.5
[CH2]C(=O)Oc1cc(C(=O)OC)cc(N(C)C)c1    [CH2-]C(=O)Oc1cc(C(=O)OC)cc(N(C)C)c1    215.1